**Bonds broken and formed, calculated (isolated molecules, 298.15 K, bond dissociation enthalpies in kJ/mol, ±2 kJ/mol)**

N#CCC(F)Cc1ccc(Cl)cc1 + F (hydrogen fluoride) → FC(F)Cc1ccc(Cl)cc1 + CC#N (acetonitrile); broken C-C in N#CCC(F)Cc1ccc(Cl)cc1 357, F-H in F (hydrogen fluoride) 570; formed C-F in FC(F)Cc1ccc(Cl)cc1 508, C-H in CC#N (acetonitrile) 403; ΔH 927 - 911 = 16 kJ/mol